## Computed geometry (gas phase, Å, at the energy minimum)

27
C8H14N2O3
H 1.753 -1.207 0.957
H -2.327 -3.033 0.777
C 1.152 0.893 1.267
H 0.082 1.221 -1.707
H 1.362 3.730 0.067
N -1.583 -2.368 -1.751
H -2.116 -0.518 -0.966
H -0.528 2.269 0.754
C -1.749 -1.445 -0.527
C 1.537 2.657 0.069
H 2.009 2.678 2.213
C 2.174 2.048 1.341
H -3.671 -2.307 -0.138
H 0.658 -0.934 -1.508
H 2.075 2.384 -0.838
C 1.567 -0.295 0.396
H 3.227 1.777 1.297
H -2.944 -1.436 1.226
C 0.305 1.743 0.292
N -0.142 0.867 -0.790
C -2.745 -2.105 0.393
O -0.556 -1.283 0.121
H 0.683 0.574 2.194
C 0.399 -0.452 -0.565
H 2.462 -0.055 -0.181
O -2.499 -2.339 -2.558
O -0.586 -3.062 -1.834

Structure: C[C@@H](O[C@@H]1C[C@H]2CC[C@H]2N1)[N+](=O)[O-]

47
C17H23FN4OS
C -0.665 -1.238 3.207
H -0.135 2.270 -2.546
H 2.008 1.099 -2.414
O 2.697 0.859 0.124
H 3.867 3.215 0.235
H -3.388 -0.046 -0.173
C -2.030 -1.664 3.866
H 1.048 -0.404 0.039
H -0.168 -0.513 -6.674
H -2.966 -1.719 -0.518
H 0.192 -1.892 3.358
H -4.696 -0.942 1.629
H -0.997 0.845 -1.919
C -0.031 0.484 -3.817
H -2.737 -0.004 2.745
C -2.712 -1.086 2.594
C 1.100 1.783 1.684
N -0.546 0.638 -5.026
H -1.427 0.323 0.812
C -1.433 -1.379 1.868
H 2.795 3.883 1.479
C 1.239 -0.863 -2.399
C 1.182 0.588 -1.906
H -1.406 -2.451 1.639
C 1.808 0.045 -0.603
H -2.280 -1.214 4.824
C -2.944 -0.946 0.248
H -3.905 -2.516 1.474
H 0.427 -1.407 -1.904
N -0.014 -0.393 -5.691
N -1.503 -0.668 0.599
H 1.728 -0.091 2.271
N 0.808 -1.204 -5.013
F 0.238 2.808 1.833
C -0.120 1.185 -2.473
C 2.103 2.049 0.596
H 3.795 2.465 1.839
H -2.086 -2.749 3.938
H 3.391 -0.640 -1.939
C 0.812 -0.649 -3.812
C 1.002 0.694 2.437
C -3.734 -1.441 1.535
C 2.481 -1.040 -1.496
H 2.658 -2.020 -1.062
S -0.220 0.450 3.667
H 1.548 2.531 -0.220
C 3.213 2.966 1.068

Structure: C[C@@H](O[C@@H]1C[C@@H]2c3n[nH]nc3C[C@H]21)/C(F)=C/S[C@H]1C[C@@H]2CCN[C@H]21

42
C13H20BN3O5
C -0.197 1.556 0.901
O 1.994 2.334 0.324
C 0.872 -1.232 -0.085
H 2.570 0.060 -0.428
H 3.088 -0.758 5.297
H 1.952 2.984 1.033
H -0.121 3.692 2.961
O -1.334 -0.237 -1.699
H -2.538 -0.617 0.083
C -2.784 -0.126 -3.651
H -0.935 1.076 0.272
O 0.361 3.053 2.433
O -4.722 -1.709 -1.903
N 0.967 -0.123 2.770
H -0.161 -2.586 -1.483
H -3.568 -0.653 -4.192
H -1.944 0.032 -4.328
H -0.039 -1.146 0.506
C 1.486 0.156 -0.347
H -3.167 0.849 -3.352
C 1.272 1.200 0.755
C 2.719 -0.356 4.366
C 0.914 0.606 -1.716
H 1.450 -2.074 -1.996
N 3.056 0.960 2.407
N -0.668 2.459 1.667
C 0.540 -1.752 -1.483
C 3.502 0.451 3.556
B -3.554 -1.208 -1.417
C -2.365 -0.926 -2.425
O -3.413 -0.978 -0.086
H 1.547 -1.886 0.465
H 0.384 1.555 -1.664
H -5.364 -1.855 -1.204
H 1.723 0.730 -2.434
H 0.757 -1.249 4.478
C 1.435 -0.622 3.913
H 4.519 0.702 3.829
H -1.976 -1.899 -2.755
C -0.017 -0.513 -2.178
C 1.804 0.654 2.076
H -0.045 -0.603 -3.266

Structure: C[C@@H](O[C@@H]1CC[C@H]([C@@](O)(/C=N\O)c2ncccn2)C1)B(O)O

42
C13H20BN3O5
O -5.048 -0.099 0.865
H 4.644 -2.322 -2.069
H 1.606 2.013 -0.640
C 2.555 0.047 -1.393
H -2.944 1.773 3.767
H -4.508 -0.897 0.814
H 0.595 -1.792 -1.049
H -1.353 -2.298 1.146
C 4.292 -1.323 -1.848
H 5.237 1.862 -1.347
C -2.689 0.742 3.523
H 1.874 -0.417 1.116
H 0.955 0.522 -5.487
C -1.100 -0.687 -0.253
C 5.173 -0.255 -1.757
C -1.355 -1.205 1.163
H -0.649 0.644 -2.615
C 0.411 -0.893 -0.464
B -4.327 0.843 1.523
H -1.342 0.377 -0.288
C -2.860 0.508 2.027
H -0.173 0.348 2.074
O -4.852 2.075 1.761
O 0.830 1.456 -0.485
H -0.022 -1.212 2.900
H 1.343 -2.091 1.095
N 3.311 1.136 -1.264
O 0.321 0.590 -4.770
C 0.417 0.435 -2.579
H -5.741 2.156 1.408
N 1.118 0.375 -3.638
H -3.352 0.084 4.084
H 6.234 -0.380 -1.909
H -1.667 0.549 3.843
N 2.980 -1.186 -1.666
C 4.623 0.978 -1.450
O -2.624 -0.874 1.700
C 1.059 0.267 -1.222
H -1.709 -1.202 -0.994
C -0.124 -0.732 1.928
C 1.011 -1.062 0.960
H -2.153 1.146 1.487

Structure: C[C@@H](O[C@@H]1CC[C@H]([C@](O)(/C=N/O)c2ncccn2)C1)B(O)O

44
C13H25N3O2S
C 1.197 -1.204 -1.118
C 0.576 2.741 3.596
H 1.487 3.078 4.088
C -2.064 3.224 3.130
H 1.567 2.067 1.814
H -1.485 4.191 1.310
H 0.233 3.047 -1.935
C 1.376 -4.563 -3.433
C 0.520 -2.573 -1.132
H 0.979 -2.763 -4.237
C 0.742 2.730 2.083
H -1.604 -2.596 -0.732
H -0.657 -3.200 0.618
N 0.923 -5.414 -2.595
C -0.682 -2.447 -0.167
C -0.629 -1.019 0.389
H -0.010 -0.977 1.288
H 1.097 -7.229 -2.188
H -1.614 -0.624 0.635
N 1.041 -3.231 -3.349
O 0.645 0.998 -0.338
H 0.349 1.738 3.964
C -0.310 2.036 -0.125
H -0.594 -0.097 -1.560
C 0.091 -0.244 -0.715
H -0.778 1.271 1.791
H 1.205 -3.363 -0.820
H 2.066 -4.838 -4.224
H 1.657 -0.962 -2.074
H 0.999 3.738 1.751
H -2.329 2.227 3.489
H 1.970 -1.168 -0.348
C 0.187 3.261 -0.869
H -0.624 -3.668 -2.397
N -0.007 -2.863 -2.476
H 1.188 3.525 -0.535
C -0.525 2.253 1.376
H -2.581 2.828 1.089
C -1.709 3.178 1.651
H -2.914 3.880 3.311
H -0.471 4.116 -0.715
H -1.270 1.724 -0.556
S -0.719 3.876 4.144
O 1.480 -6.684 -2.877

Structure: C[C@@H](O[C@@H]1CC[C@@H](NN/C=N/O)C1)C1CCSCC1

44
C13H25N3O2S
H -0.520 -0.208 -2.848
N 2.953 -0.514 2.257
H 2.940 -1.089 3.093
N 3.735 2.280 4.380
H -0.160 2.335 -3.046
C -1.390 -0.035 -2.202
S -2.488 2.772 -3.389
H 2.263 0.913 4.344
C -1.433 -1.200 -1.214
H 1.308 -2.599 2.042
H -3.485 1.125 -4.735
H -2.228 -1.001 -0.483
H -1.729 0.982 -4.783
C -1.177 1.282 -1.456
H -0.854 3.391 -1.818
C 0.439 -0.073 2.450
C -1.018 2.476 -2.385
C -0.779 -0.738 1.778
C -2.639 0.012 -3.083
H -1.400 -0.012 1.257
H 4.318 0.989 2.237
H 1.737 0.113 0.730
H -2.753 -0.934 -3.614
O -0.174 -1.213 -0.550
H -3.525 0.147 -2.456
H -0.753 -2.696 0.767
C -1.677 -2.550 -1.868
C 3.110 1.317 3.810
H -2.029 1.461 -0.794
H 0.350 1.010 2.520
H -1.412 -1.236 2.513
O 4.804 2.687 3.538
C -0.202 -1.752 0.765
H -0.974 -2.699 -2.689
H -2.691 -2.634 -2.252
C 1.249 -1.924 1.182
H 0.558 -0.461 3.466
H -0.285 1.192 -0.835
H -1.530 -3.352 -1.146
C -2.586 1.125 -4.120
H 1.863 -2.324 0.378
N 3.393 0.787 2.579
H 5.225 3.368 4.065
C 1.649 -0.519 1.614

Structure: C[C@@H](O[C@@H]1CC[C@@H](NN/C=N\O)C1)C1CCSCC1